**Computed vibrations (isolated molecules, harmonic)**

O/N=C\c1ncccc1C#Cc1cc2nnoc2cn1, C13H7N5O2:

Frequencies (harmonic, cm-1): 12, 26, 36, 73, 100, 108, 161, 198, 225, 245, 247, 340, 345, 383, 411, 423, 468, 474, 514, 527, 539, 556, 576, 599, 626, 635, 697, 704, 769, 779, 784, 814, 818, 839, 867, 884, 895, 899, 930, 946, 971, 985, 1000, 1002, 1087, 1111, 1144, 1195, 1228, 1258, 1265, 1287, 1294, 1315, 1355, 1373, 1434, 1453, 1474, 1489, 1498, 1563, 1611, 1618, 1622, 1642, 1650, 2287, 3191, 3203, 3204, 3204, 3222, 3230, 3337
Zero-point energy: 116.2 kcal/mol
Entropy at 298.15 K (vibrations below 60 cm^-1 counted as 60): 526.6 J/(mol K)
Rotational constants (GHz): 0.834, 0.132, 0.114

C#C[C@H]1C[C@H]1c1ccc(C)cc1, C12H12:

Frequencies (harmonic, cm-1): 26, 29, 59, 122, 154, 208, 234, 328, 342, 408, 413, 460, 499, 536, 611, 623, 652, 658, 692, 739, 782, 814, 833, 849, 852, 918, 962, 984, 998, 1014, 1038, 1053, 1065, 1081, 1127, 1130, 1142, 1191, 1201, 1241, 1251, 1316, 1338, 1382, 1410, 1417, 1437, 1494, 1496, 1501, 1560, 1620, 1667, 2176, 3038, 3104, 3127, 3149, 3152, 3167, 3169, 3178, 3185, 3188, 3245, 3465
Zero-point energy: 124.8 kcal/mol
Entropy at 298.15 K (vibrations below 60 cm^-1 counted as 60): 441.2 J/(mol K)
Rotational constants (GHz): 1.900, 0.589, 0.527

C#C[C@H]1C[C@@H]1c1ccc(C)cc1, C12H12:

Frequencies (harmonic, cm-1): 13, 24, 74, 80, 151, 212, 224, 322, 341, 414, 422, 444, 504, 514, 557, 612, 649, 661, 704, 739, 808, 821, 836, 855, 915, 930, 967, 972, 987, 1010, 1041, 1065, 1070, 1083, 1105, 1128, 1147, 1198, 1209, 1242, 1251, 1309, 1331, 1338, 1418, 1429, 1436, 1495, 1497, 1501, 1559, 1618, 1666, 2175, 3039, 3105, 3128, 3149, 3154, 3168, 3168, 3173, 3184, 3186, 3246, 3465
Zero-point energy: 124.7 kcal/mol
Entropy at 298.15 K (vibrations below 60 cm^-1 counted as 60): 444.1 J/(mol K)
Rotational constants (GHz): 3.037, 0.436, 0.393

C=C[C@]1(B(O)O)CCOc2ccoc21, C9H11BO4:

Frequencies (harmonic, cm-1): 48, 78, 85, 98, 159, 175, 240, 264, 306, 336, 360, 380, 444, 476, 507, 549, 562, 589, 623, 652, 671, 688, 696, 711, 742, 843, 856, 894, 917, 937, 954, 978, 1024, 1030, 1036, 1064, 1077, 1091, 1095, 1132, 1158, 1186, 1244, 1289, 1300, 1308, 1334, 1364, 1381, 1402, 1438, 1444, 1471, 1483, 1512, 1550, 1676, 1691, 3036, 3050, 3107, 3132, 3140, 3151, 3239, 3269, 3293, 3807, 3850
Zero-point energy: 123.9 kcal/mol
Entropy at 298.15 K (vibrations below 60 cm^-1 counted as 60): 458.7 J/(mol K)
Rotational constants (GHz): 0.962, 0.661, 0.551

Nc1ccc(/C=N/OC(=O)CC(=O)O)cc1, C10H10N2O4:

Frequencies (harmonic, cm-1): 20, 40, 46, 69, 77, 110, 156, 178, 234, 241, 304, 334, 362, 395, 409, 413, 424, 470, 506, 533, 550, 573, 639, 646, 662, 704, 735, 825, 829, 841, 845, 869, 891, 930, 955, 966, 983, 994, 1006, 1031, 1085, 1148, 1195, 1199, 1231, 1247, 1282, 1324, 1340, 1362, 1372, 1394, 1425, 1469, 1472, 1563, 1619, 1655, 1665, 1676, 1777, 1840, 3092, 3130, 3130, 3175, 3180, 3191, 3205, 3488, 3585, 3694
Zero-point energy: 123.0 kcal/mol
Entropy at 298.15 K (vibrations below 60 cm^-1 counted as 60): 515.5 J/(mol K)
Rotational constants (GHz): 1.420, 0.179, 0.159

CN(CC(=O)[C@H]1OCCCC[C@H]2NCCC[C@H]21)c1nnco1, C15H24N4O3:

Frequencies (harmonic, cm-1): 23, 36, 49, 62, 73, 86, 113, 128, 142, 155, 163, 196, 230, 234, 243, 255, 271, 288, 321, 352, 369, 375, 394, 419, 458, 464, 502, 516, 524, 532, 617, 637, 640, 703, 718, 745, 763, 793, 809, 826, 831, 846, 874, 887, 909, 931, 944, 958, 962, 968, 976, 994, 1003, 1010, 1042, 1058, 1063, 1089, 1105, 1113, 1119, 1128, 1149, 1152, 1160, 1168, 1179, 1190, 1205, 1222, 1236, 1247, 1259, 1281, 1282, 1284, 1301, 1311, 1329, 1336, 1349, 1354, 1365, 1376, 1381, 1383, 1384, 1392, 1405, 1407, 1415, 1427, 1437, 1445, 1465, 1480, 1485, 1490, 1496, 1497, 1502, 1505, 1512, 1516, 1529, 1572, 1664, 1777, 3001, 3008, 3015, 3017, 3020, 3023, 3026, 3035, 3038, 3039, 3048, 3067, 3070, 3073, 3073, 3079, 3086, 3089, 3097, 3118, 3124, 3155, 3304, 3491
Zero-point energy: 249.3 kcal/mol
Entropy at 298.15 K (vibrations below 60 cm^-1 counted as 60): 612.3 J/(mol K)
Rotational constants (GHz): 0.480, 0.185, 0.146